**Enthalpies of isomers, computed (gas phase, 298.15 K, ±1 kJ/mol)**

**C9H10N2OS**

isomer,enthalpy above the lowest of these (kJ/mol)
C[S@](=O)/N=C/C=C/c1ccncc1,0.0
C[S@](=O)/N=C/C=C\c1ccncc1,12.4
C[S@](=O)/N=C\C=C\c1ccncc1,17.0
C[S@](=O)/N=C\C=C/c1ccncc1,33.2

**C5H7NO2S**

isomer,enthalpy above the lowest of these (kJ/mol)
N#CC[C@H](CS)C(=O)O,0.0
CSC[C@H](C#N)C(=O)O,29.7
CC(=O)OCSCC#N,50.4
COC(=O)CSCC#N,63.9
CS(=O)(=O)n1cccc1,99.2
C[S@](=O)[C@H](C#N)CC=O,170.5
C[S@](=O)[C@H](C=O)CC#N,172.3
C#CCNC(=O)OCS,173.0
C#CCOC(=O)NCS,176.0
C#CCOC(=O)[C@H](N)S,211.1
C#C[C@H](N)C(=O)OCS,213.8
CC#CCSC[N+](=O)[O-],460.6

**C10H12BrNO3S**

isomer,enthalpy above the lowest of these (kJ/mol)
C[S@](=O)CC[C@@H](Br)c1ccc([N+](=O)[O-])cc1,0.0
C[S@](=O)CC[C@H](Br)c1ccc([N+](=O)[O-])cc1,3.5

**C8H13BN2O2**

isomer,enthalpy above the lowest of these (kJ/mol)
C[C@H]1c2nc[nH]c2CC[C@@H]1B(O)O,0.0
C[C@H]1c2nc[nH]c2CC[C@H]1B(O)O,2.0